Geometry (computed, gas phase, Å, at the energy minimum)

27
C9H16FN
C 0.589 0.187 0.780
H -3.235 0.908 1.168
H -0.887 -0.059 -2.327
H -2.041 -0.711 2.666
C -1.492 -0.019 2.029
C 2.246 -0.331 -1.049
H -0.704 -1.252 -1.053
H 1.248 -1.803 -2.194
C 1.160 -0.728 -2.036
H 1.591 -1.685 0.441
H -1.325 2.254 0.495
H 0.894 1.054 1.387
H 1.351 -0.245 -2.994
N -0.297 -0.693 1.540
H -2.064 1.596 -0.954
H 0.442 1.544 -0.865
H 0.219 -1.099 2.309
C -0.157 0.727 -0.451
C 1.834 -0.622 0.375
H -1.251 0.873 2.630
F 3.406 -1.050 -1.343
H 2.669 -0.427 1.047
C -2.329 0.401 0.834
H -2.631 -0.493 0.286
H 2.516 0.720 -1.162
C -1.508 1.326 -0.055
C -0.243 -0.374 -1.505
SMILES: F[C@H]1CC[C@H]2CCCN[C@H]2C1

27
C9H16FN
H 0.607 -0.192 1.370
H 1.741 0.008 -2.413
H 0.615 -1.963 -1.104
N 1.247 1.282 -0.862
C -0.942 1.691 0.129
H 1.673 1.683 -0.033
H -1.087 2.518 -0.566
H -1.086 -2.015 1.436
H -0.473 0.298 -1.417
C -2.142 -0.132 1.389
H -1.657 -1.543 -0.156
C 0.152 -0.555 0.437
H 3.107 0.834 -1.679
C -1.208 -1.162 0.765
C -0.016 0.655 -0.487
H 2.958 -0.611 0.314
C 2.171 0.320 -1.457
H -0.481 2.098 1.035
C 2.420 -0.911 -0.590
H -1.747 0.194 2.355
H -2.916 1.842 0.984
H 3.058 -1.618 -1.124
H 1.260 -2.410 0.468
C -2.280 1.094 0.510
H -3.131 -0.554 1.568
F -2.940 0.714 -0.667
C 1.097 -1.565 -0.205
SMILES: F[C@H]1CC[C@H]2CCCN[C@@H]2C1

26
C9H12F4O
H -2.074 1.334 1.018
O -1.373 -1.566 -0.291
H 2.324 0.533 -0.502
F -0.292 2.698 1.479
C 0.665 -1.375 -1.515
F 2.681 -0.181 1.333
C 0.530 0.607 0.698
C 0.824 2.029 1.149
H 2.520 -1.921 -0.540
H 1.088 -2.069 0.480
F 1.624 2.077 2.212
H -2.642 1.056 -0.624
C -0.547 0.618 -0.409
F 1.416 2.736 0.172
H -1.228 -0.537 -2.078
H -3.310 -1.042 0.219
H 0.160 0.070 1.574
H -0.343 1.435 -1.102
C 1.818 -0.080 0.248
C -1.972 0.689 0.153
C -2.284 -0.776 0.476
H 1.153 -0.790 -2.299
C -0.645 -0.709 -1.165
H 0.464 -2.364 -1.924
H -2.123 -1.009 1.530
C 1.563 -1.465 -0.293
SMILES: F[C@H]1CC[C@H]2OCC[C@H]2[C@@H]1C(F)(F)F

26
C9H12F4O
H 1.048 -1.539 0.306
H 3.137 1.500 -0.158
F -2.015 0.594 -1.472
H -0.951 -0.679 1.378
H 3.500 0.175 0.959
H 1.397 0.342 2.036
C -1.018 0.117 0.630
H 1.382 1.986 1.395
C 1.448 0.935 1.122
F -3.011 0.985 1.560
C 2.728 0.615 0.328
C 0.372 0.486 0.143
C 0.314 -1.234 -1.676
C 1.043 -0.739 -0.454
H -1.717 -1.869 -2.112
O 2.366 -0.317 -0.706
F -1.155 1.500 2.524
F -1.672 2.403 0.642
C -1.825 -0.433 -0.549
C -1.720 1.262 1.329
H -2.817 -0.740 -0.219
H -1.104 -2.433 -0.567
H 0.803 -2.111 -2.098
C -1.117 -1.580 -1.250
H 0.308 -0.452 -2.435
H 0.276 1.227 -0.654
SMILES: F[C@H]1CC[C@H]2OCC[C@@H]2[C@H]1C(F)(F)F